Electron affinities of radicals, computed (gas phase, 298.15 K, machine-learned potential, ±2 kJ/mol):

radical: anion; electron affinity (kJ/mol)
CC(C)CCc1cccc(C[NH])c1: CC(C)CCc1cccc(C[NH-])c1; 100.1
CC(C)c1cccc(C[CH]C#N)c1: CC(C)c1cccc(C[CH-]C#N)c1; 156.8
CC(C)CCc1cccc([NH])c1: CC(C)CCc1cccc([NH-])c1; 160.9
CC(C)c1cccc(C[CH]C(N)=O)c1: CC(C)c1cccc(C[CH-]C(N)=O)c1; 160.9
[CH2]S(=O)(=O)c1cccc(CCC(C)C)c1: [CH2-]S(=O)(=O)c1cccc(CCC(C)C)c1; 228.4
CC(C)CCc1cccc([S])c1: CC(C)CCc1cccc([S-])c1; 229.5
CC(C)c1cccc(CCC([NH])=O)c1: CC(C)c1cccc(CCC([NH-])=O)c1; 291.6
CC(C)CCc1cccc(C([NH])=O)c1: CC(C)CCc1cccc(C([NH-])=O)c1; 294.3